Computed forces (eV/Å, ±0.009) and positions (Å), a distorted molecule. Atoms in the order of the SMILES, hydrogens last

CC#C/C=C(\O)CC#CC

Energy above the relaxed shape: 3.351 eV

Forces:
C1 8.131 -6.232 9.409
C2 -16.280 12.494 -18.206
C3 6.838 -5.250 7.424
C4 0.269 -0.212 0.467
C5 0.118 -0.096 -0.385
O6 -0.121 0.092 -0.052
C7 -0.024 0.004 0.039
C8 0.013 -0.005 0.009
C9 -0.009 0.004 0.009
C10 0.010 -0.005 -0.002
H11 0.395 -0.106 0.454
H12 0.204 -0.361 0.456
H13 0.431 -0.327 0.263
H14 -0.014 0.014 0.041
H15 0.029 -0.018 0.115
H16 0.016 0.010 -0.019
H17 0.001 -0.014 -0.015
H18 -0.003 0.001 -0.006
H19 -0.004 0.003 -0.002
H20 -0.002 0.001 0.000

Positions:
C1 2.720 -2.081 3.035
C2 2.006 -1.534 2.215
C3 1.122 -0.855 1.283
C4 0.299 -0.224 0.310
C5 0.529 -0.418 -0.998
O6 1.531 -1.203 -1.463
C7 -0.252 0.177 -2.129
C8 -1.355 1.035 -1.709
C9 -2.264 1.742 -1.354
C10 -3.364 2.598 -0.919
H11 3.206 -1.349 3.679
H12 2.144 -2.758 3.664
H13 3.495 -2.661 2.537
H14 -0.517 0.413 0.613
H15 1.998 -1.562 -0.698
H16 0.441 0.737 -2.759
H17 -0.629 -0.643 -2.745
H18 -3.440 2.601 0.167
H19 -3.210 3.623 -1.250
H20 -4.311 2.246 -1.325